## Bonds broken and formed (computed, gas phase, 298.15 K, bond dissociation enthalpies in kJ/mol, ±2 kJ/mol)

O=[N+]([O-])C1CCOCC1 + hydrogen, [H][H] -> O=[NH+][O-] + C1CCOCC1; broken N-C in O=[N+]([O-])C1CCOCC1 252.9, H-H in hydrogen, [H][H] 435.4; formed N-H in O=[NH+][O-] 294.5, C-H in C1CCOCC1 414.4; ΔH 688.3 - 708.9 = -20.6 kJ/mol

OCCc1ccncn1 + chloromethane, CCl -> Cc1nccc(CCO)n1 + hydrogen chloride, Cl; broken C-H in OCCc1ccncn1 455.9, C-Cl in chloromethane, CCl 349.7; formed C-C in Cc1nccc(CCO)n1 430.7, H-Cl in hydrogen chloride, Cl 431.1; ΔH 805.6 - 861.8 = -56.2 kJ/mol